## Reaction thermochemistry, computed (isolated molecules, 298.15 K, ±0.03 eV)

{"reaction": "CC(C)(C)c1ccccc1S(C)(=O)=O + O[N+](=O)[O-] = CC(C)(C)c1c([N+](=O)[O-])cccc1S(C)(=O)=O + O", "type": "nitration of the aromatic ring with nitric acid", "heat_of_reaction_ev": -0.789}
{"reaction": "CC(C)(C)c1ccccc1S(C)(=O)=O + C = CC + CC(C)c1ccccc1S(C)(=O)=O", "type": "exchange of groups with methane", "heat_of_reaction_ev": -0.176}
{"reaction": "CC(C)(C)c1ccccc1S(C)(=O)=O + ClCl = CC(C)(C)c1cccc(Cl)c1S(C)(=O)=O + Cl", "type": "chlorination of the aromatic ring", "heat_of_reaction_ev": -0.857}
{"reaction": "CC(C)(C)c1ccccc1S(C)(=O)=O + ClCl = CC(C)(C)c1ccccc1S(=O)(=O)CCl + Cl", "type": "chlorination of a saturated carbon", "heat_of_reaction_ev": -0.994}
{"reaction": "COC1NCCCC1F + ClCl = COC1NCC(Cl)CC1F + Cl", "type": "chlorination of a saturated carbon", "heat_of_reaction_ev": -1.328}
{"reaction": "COC1NCCCC1F + ClCl = COC1NC(Cl)CCC1F + Cl", "type": "chlorination of a saturated carbon", "heat_of_reaction_ev": -1.486}
{"reaction": "C=Cc1cc(F)cc([N+](=O)[O-])c1 + Br = CC(Br)c1cc(F)cc([N+](=O)[O-])c1", "type": "addition of hydrogen bromide to the C=C bond", "heat_of_reaction_ev": -0.683}
{"reaction": "C=Cc1cc(F)cc([N+](=O)[O-])c1 + Cl = O=[N+]([O-])c1cc(F)cc(CCCl)c1", "type": "addition of hydrogen chloride to the C=C bond", "heat_of_reaction_ev": -0.537}
{"reaction": "C=Cc1cc(F)cc([N+](=O)[O-])c1 + C = C=C + Cc1cc(F)cc([N+](=O)[O-])c1", "type": "exchange of groups with methane", "heat_of_reaction_ev": 0.274}
{"reaction": "C=Cc1cc(F)cc([N+](=O)[O-])c1 + ClCl = C=Cc1cc(F)c(Cl)c([N+](=O)[O-])c1 + Cl", "type": "chlorination of the aromatic ring", "heat_of_reaction_ev": -0.861}